Bonds broken and formed (computed, isolated molecules, 298.15 K, bond dissociation enthalpies in kJ/mol, ±2 kJ/mol)

CC(=O)NCC(N)(O)C1CCC1 + ClCl → Cl + NC(O)(CNC(=O)CCl)C1CCC1: ΔH -114.2 kJ/mol
  broken: H-C in CC(=O)NCC(N)(O)C1CCC1 412.4, Cl-Cl in ClCl 242.0
  formed: H-Cl in Cl 431.1, C-Cl in NC(O)(CNC(=O)CCl)C1CCC1 337.5

CC(=O)NCC(N)(O)CO + OO → CC(=O)NCO + NC(O)(O)CO: ΔH -251.8 kJ/mol
  broken: C-C in CC(=O)NCC(N)(O)CO 355.8, O-O in OO 209.5
  formed: C-O in CC(=O)NCO 389.3, C-O in NC(O)(O)CO 427.8

CC(=O)OC(N)(O)CC(N)=O + CCl → C + CC(=O)OC(N)(O)C(Cl)C(N)=O: ΔH -8.4 kJ/mol
  broken: H-C in CC(=O)OC(N)(O)CC(N)=O 404.8, C-Cl in CCl 349.7
  formed: H-C in C 438.0, C-Cl in CC(=O)OC(N)(O)C(Cl)C(N)=O 324.9

CC(C)(C)C(C)(N)O + Cl → CC(C)(C)C(C)(N)Cl + O: ΔH -17.2 kJ/mol
  broken: C-O in CC(C)(C)C(C)(N)O 393.2, Cl-H in Cl 431.1
  formed: C-Cl in CC(C)(C)C(C)(N)Cl 345.1, O-H in O 496.4